**Tautomers, computed (isolated molecules, 298.15 K, ±0.4 to 0.9 kcal/mol)**

tautomer A	tautomer B	ΔH (A to B) (kcal/mol)	ΔG (A to B) (kcal/mol)
C=Cc1nn[nH]c1F	C=Cc1[nH]nnc1F	-3.5	-3.5
C=Cc1n[nH]nc1F	C=Cc1[nH]nnc1F	4.4	4.2
CC=C1N=NN=C1F	C=Cc1[nH]nnc1F	-14.4	-14.1
C=CC1=C(OC(F)(F)F)C(=C)C=CC1C(=C)O	C=Cc1c(C(C)=O)ccc(C)c1OC(F)(F)F	-35.8	-36.9
C=Cc1c(C(=C)O)ccc(C)c1OC(F)(F)F	C=Cc1c(C(C)=O)ccc(C)c1OC(F)(F)F	-11.1	-11.5
C=CC1=C(OC(F)(F)F)C(=C)C=CC1C(C)=O	C=Cc1c(C(C)=O)ccc(C)c1OC(F)(F)F	-22.3	-23.1
C=Cc1c(OC(F)(F)F)c(=C)ccc1=C(C)O	C=Cc1c(C(C)=O)ccc(C)c1OC(F)(F)F	-28.5	-29.5
C=CC1=c2ccccc2=C(SC)NC1=CC(S)c1nnon1	C=Cc1c(CC(S)c2nnon2)nc(SC)c2ccccc12	-31.0	-31.3
CC=c1c(=CC(S)c2nnon2)nc(SC)c2ccccc12	C=Cc1c(CC(S)c2nnon2)nc(SC)c2ccccc12	-11.3	-11.5